**Enthalpies of isomers (calculated, gas phase, 298.15 K)**

**C5H12OSi (±0.014 eV)**

isomer,ΔH relative to the lowest isomer listed (eV)
C[Si](C)(C)/C=C/O,0.000
CC(C)CC(=O)[SiH3],1.167

**C9H11N (±0.009 eV)**

isomer,ΔH relative to the lowest isomer listed (eV)
C#C[C@@H]1CCCC[C@H]1C#N,0.000
C#C[C@@H]1CCCC[C@@H]1C#N,0.018

**C14H22O2Si (±0.03 eV)**

isomer,ΔH relative to the lowest isomer listed (eV)
CC(C)(C)c1ccccc1[Si](C)(C)CC(=O)O,0.000
C=Cc1cc(OC)ccc1[Si@@](C)(CC)COC,2.452

**C11H18N6OS (±0.013 eV)**

isomer,ΔH relative to the lowest isomer listed (eV)
C=CN(C)[C@@]1(/C=C/c2ncn[nH]2)[C@H](NO)N[C@@H]1SC,0.000
C=CN(C)[C@@]1(/C=C/c2ncn[nH]2)[C@H](NO)N[C@H]1SC,0.016
C=CN(C)[C@@]1(/C=C/c2ncn[nH]2)[C@@H](NO)N[C@@H]1SC,0.016
C=CN(C)[C@@]1(/C=C\c2ncn[nH]2)[C@@H](NO)N[C@H]1SC,0.065

**C14H21N3OS2 (±0.013 eV)**

isomer,ΔH relative to the lowest isomer listed (eV)
C=C[C@@H]1[C@@H](OC)C[C@H](SC)c2ccnnc2S[C@@H]1NC,0.000
C=C[C@@H]1[C@@H](OC)C[C@@H](SC)c2ccnnc2S[C@@H]1NC,0.022
C=C[C@@H]1[C@@H](OC)C[C@H](SC)c2ccnnc2S[C@H]1NC,0.093
C=C[C@@H]1[C@H](OC)C[C@@H](SC)c2ccnnc2S[C@@H]1NC,0.180

**C5H9NO3 (±0.018 eV)**

isomer,ΔH relative to the lowest isomer listed (eV)
N[C@@H]1C(=O)OC[C@@H]1CO,0.000
CC(=O)O[C@@H]1C[N@@]1CO,1.123
COC[C@@H]1CN1C(=O)O,1.184
COC(=O)[C@@H]1C[N@@]1CO,1.378
CO[C@@H]1C[N@@]1CC(=O)O,1.389
O=[N+]([O-])[C@@H]1CC[C@H](O)C1,2.589
O=[N+]([O-])[C@@H]1CCC[C@H]1O,2.649
CO[N@@]1C[C@@H]1OC(C)=O,2.747
O=[N+]([O-])[C@@H]1CC[C@H]1CO,3.479
O=[N+]([O-])[C@@H]1C[C@H]1CCO,3.669
O=[N+]([O-])OC1CCCC1,3.817
COC[C@@H]1C[C@H]1[N+](=O)[O-],4.083